Computed conformers of CCN([C@@H]1[C@@H](NC)[C@H](C)[C@@H](C(F)F)O[C@H]1N)[C@H](C)O (isolated molecules, atoms numbered as in the SMILES, hydrogens last, ±0.1 kcal/mol)

conformer,shape,ΔE (kcal/mol)
1,C1-C2-N3-C4 81°; C2-N3-C4-C5 -139°; C4-C5-N6-C7 -135°; C8-C10-C11-F12 39°; O14-C15-N16-H38 -55°; N3 on C4 equatorial; N6 on C5 equatorial; C9 on C8 equatorial; C11 on C10 equatorial; N16 on C15 equatorial; hydrogen bond N6-H···N3 2.23 Å; hydrogen bond O19-H···N16 1.98 Å,0.00
2,C1-C2-N3-C4 -66°; C2-N3-C4-C5 87°; C4-C5-N6-C7 -140°; C8-C10-C11-F12 172°; O14-C15-N16-H38 -68°; N3 on C4 equatorial; N6 on C5 equatorial; C9 on C8 equatorial; C11 on C10 equatorial; N16 on C15 equatorial; hydrogen bond N6-H···N3 2.21 Å; hydrogen bond O19-H···N16 1.93 Å,4.41
3,C1-C2-N3-C4 -70°; C2-N3-C4-C5 93°; C4-C5-N6-C7 -141°; C8-C10-C11-F12 -81°; O14-C15-N16-H38 82°; N3 on C4 equatorial; N6 on C5 equatorial; C9 on C8 equatorial; C11 on C10 equatorial; N16 on C15 equatorial; hydrogen bond N6-H···N3 2.17 Å; hydrogen bond N16-H···O19 2.13 Å,6.56
4,C1-C2-N3-C4 -66°; C2-N3-C4-C5 95°; C4-C5-N6-C7 -132°; C8-C10-C11-F12 40°; O14-C15-N16-H38 -61°; N3 on C4 equatorial; N6 on C5 equatorial; C9 on C8 equatorial; C11 on C10 equatorial; N16 on C15 equatorial; hydrogen bond N6-H···O19 2.21 Å,8.54
5,C1-C2-N3-C4 75°; C2-N3-C4-C5 32°; C4-C5-N6-C7 -137°; C8-C10-C11-F12 58°; O14-C15-N16-H38 166°; N3 on C4 equatorial; N6 on C5 equatorial; C9 on C8 equatorial; C11 on C10 equatorial; N16 on C15 equatorial; hydrogen bond N6-H···O19 2.04 Å,9.76